Computed tautomers (isolated molecules, 298.15 K, ±2 kJ/mol)

tautomer A	tautomer B	ΔH (A to B) (kJ/mol)	ΔG (A to B) (kJ/mol)
CS(=O)(=O)c1cccc2ccc(C(N)=O)cc12	CS(=O)(=O)c1cccc2ccc(C(=N)O)cc12	52	53
CC(=O)COC(=O)C(O)[N+](=O)[O-]	C=C(O)COC(O)C(=O)[N+](=O)[O-]	122	125
CC(=O)COC(=O)C(O)[N+](=O)[O-]	C=C(O)COC(O)=C(O)[N+](=O)[O-]	112	119
CC(=O)COC(=O)C(O)[N+](=O)[O-]	CC(=O)COC(O)C(=O)[N+](=O)[O-]	76	77
CC(=O)COC(=O)C(O)[N+](=O)[O-]	CC(O)=COC(=O)C(O)[N+](=O)[O-]	36	38
C=CC(CC(=O)O)OC(=O)COC(C)=O	C=CC(C=C(O)O)OC(O)=COC(=C)O	320	321
C=CC(CC(=O)O)OC(=O)COC(C)=O	C=CC(C=C(O)O)OC(O)=COC(C)=O	203	204
C=CC(CC(=O)O)OC(=O)COC(C)=O	C=CC(CC(=O)O)OC(=O)COC(=C)O	117	117
C=CC(CC(=O)O)OC(=O)COC(C)=O	C=CC(CC(=O)O)OC(O)=COC(C)=O	116	114
CCCNC(=O)NCOC	CCCN=C(O)NCOC	77	79
CCCNC(=O)NCOC	CCCNC(O)=NCOC	67	68
O=C(O)CC(=O)C(O)C(F)F	O=C(O)CC(O)C(O)=C(F)F	75	75
O=C(O)CC(=O)C(O)C(F)F	OC(O)=CC(O)C(O)=C(F)F	175	175
O=C(O)CC(=O)C(O)C(F)F	O=C(C(F)F)C(O)C=C(O)O	112	112
O=C(O)CC(=O)C(O)C(F)F	O=C(O)CC(O)=C(O)C(F)F	32	31
CC(=O)c1cnnn1C	C=C(O)c1cnnn1C	58	60